**Geometry and vibrations, calculated (isolated molecules, Å, at the energy minimum)**

**O=Cc1cc2ccc(O)cc2o1, C9H6O3**

18
C9H6O3
H 0.367 0.669 -3.412
H -0.200 -1.523 -2.388
H 0.556 2.530 0.456
H -0.465 -0.951 3.953
O -0.857 -2.850 3.374
O -0.068 0.169 1.707
C 0.391 1.660 -0.164
C 0.072 0.424 0.383
C -0.440 -1.761 0.577
C -0.582 -1.692 3.146
C -0.380 -1.171 1.800
H 0.905 3.565 -1.588
C 0.487 1.704 -1.545
O 0.792 2.848 -2.217
C -0.146 -0.732 -0.373
C -0.039 -0.652 -1.769
C 0.275 0.562 -2.341
H -0.668 -2.797 0.401

Frequencies (harmonic, cm-1): 77, 146, 172, 187, 287, 317, 339, 358, 403, 442, 452, 555, 612, 625, 643, 749, 752, 783, 820, 837, 858, 860, 963, 968, 988, 1006, 1134, 1147, 1184, 1196, 1224, 1278, 1337, 1349, 1395, 1427, 1485, 1532, 1607, 1646, 1673, 1743, 2970, 3198, 3200, 3216, 3268, 3844
Zero-point energy: 81.8 kcal/mol
Entropy at 298.15 K (vibrations below 60 cm^-1 counted as 60): 396.1 J/(mol K)
Rotational constants (GHz): 3.296, 0.517, 0.447

**C=CCC(=O)NCF, C5H8FNO**

16
C5H8FNO
C -0.762 0.601 0.639
N 0.416 1.021 0.075
H -0.182 -2.165 -1.835
F 0.294 3.002 -1.107
H 1.269 -2.975 -1.026
C 0.772 2.388 0.044
H -1.736 -0.883 -0.498
H 1.853 2.496 0.031
H 0.675 -1.955 1.097
C 0.068 -1.769 0.218
C -1.108 -0.860 0.395
H 0.922 0.367 -0.498
H 0.323 2.887 0.896
O -1.484 1.339 1.274
C 0.407 -2.330 -0.942
H -1.726 -1.166 1.237

Frequencies (harmonic, cm-1): 48, 78, 91, 110, 206, 307, 388, 432, 504, 557, 594, 634, 751, 866, 915, 953, 977, 1022, 1028, 1122, 1135, 1173, 1236, 1283, 1307, 1321, 1330, 1439, 1454, 1475, 1508, 1556, 1690, 1777, 3054, 3100, 3118, 3144, 3159, 3175, 3240, 3630
Zero-point energy: 81.3 kcal/mol
Entropy at 298.15 K (vibrations below 60 cm^-1 counted as 60): 389.2 J/(mol K)
Rotational constants (GHz): 3.286, 1.193, 0.960